**Tautomeric equilibria, computed (isolated molecules, 298.15 K, ±0.4 kcal/mol)**

tautomer A: tautomer B; ΔH (A to B) (kcal/mol); ΔG (A to B) (kcal/mol)
CCCOC(O)=C(N)O: CCCOC(=O)C(N)O; -26.7; -26.3
CCCOC(O)C(N)=O: CCCOC(=O)C(N)O; 2.1; 2.1
CCCOC(O)C(=N)O: CCCOC(=O)C(N)O; -13.0; -12.9
CCCOC(O)C(=N)OC(C)=O: CCCOC(=O)C(N)OC(C)=O; -18.5; -18.3
C=C(O)OC(N)=C(O)OCCC: CCCOC(=O)C(N)OC(C)=O; -51.7; -52.0
C=C(O)OC(=N)C(O)OCCC: CCCOC(=O)C(N)OC(C)=O; -40.7; -40.8
C=C(O)OC(N)C(=O)OCCC: CCCOC(=O)C(N)OC(C)=O; -26.1; -26.3
CCCOC(O)=C(N)S: CCCOC(=O)C(N)S; -21.8; -22.1
CCCOC(O)C(=N)S: CCCOC(=O)C(N)S; -17.5; -18.1
CCCOC(O)C(N)=S: CCCOC(=O)C(N)S; -7.3; -7.8
CCCOC(O)C(=N)SC: CCCOC(=O)C(N)SC; -17.7; -17.5
CCCOC(O)=C(N)SC: CCCOC(=O)C(N)SC; -23.5; -22.9